# Vibrations, calculated (isolated molecules, harmonic)

## COc1ccnc(C(C)C)n1, C8H12N2O

Frequencies (harmonic, cm-1): 25, 109, 120, 147, 182, 227, 238, 251, 281, 312, 319, 465, 475, 487, 588, 628, 716, 732, 819, 847, 894, 937, 963, 979, 1000, 1005, 1065, 1091, 1130, 1137, 1185, 1195, 1217, 1249, 1264, 1346, 1358, 1388, 1397, 1408, 1434, 1462, 1494, 1495, 1498, 1507, 1509, 1515, 1524, 1622, 1630, 3036, 3037, 3060, 3080, 3114, 3116, 3118, 3124, 3140, 3174, 3182, 3230
Zero-point energy: 121.9 kcal/mol
Entropy at 298.15 K (vibrations below 60 cm^-1 counted as 60): 426.7 J/(mol K)
Rotational constants (GHz): 1.568, 0.902, 0.655

## COc1ccnc(C2CC2)n1, C8H10N2O

Frequencies (harmonic, cm-1): 55, 106, 157, 158, 180, 242, 245, 328, 393, 470, 475, 591, 629, 710, 746, 800, 803, 840, 843, 889, 924, 987, 1003, 1005, 1055, 1071, 1074, 1090, 1121, 1136, 1185, 1214, 1214, 1225, 1241, 1309, 1345, 1367, 1454, 1460, 1480, 1495, 1500, 1509, 1521, 1623, 1628, 3061, 3141, 3151, 3154, 3174, 3180, 3208, 3233, 3244, 3256
Zero-point energy: 108.2 kcal/mol
Entropy at 298.15 K (vibrations below 60 cm^-1 counted as 60): 406.5 J/(mol K)
Rotational constants (GHz): 2.267, 0.748, 0.590

## COc1ccnc(N)n1, C5H7N3O

Frequencies (harmonic, cm-1): 110, 178, 199, 222, 248, 383, 403, 463, 480, 505, 601, 613, 722, 774, 802, 824, 991, 1004, 1010, 1060, 1093, 1149, 1185, 1226, 1272, 1330, 1382, 1458, 1483, 1495, 1510, 1524, 1624, 1634, 1652, 3061, 3141, 3174, 3182, 3243, 3615, 3746
Zero-point energy: 79.7 kcal/mol
Entropy at 298.15 K (vibrations below 60 cm^-1 counted as 60): 364.8 J/(mol K)
Rotational constants (GHz): 2.983, 1.435, 0.975